Calculated enthalpies of homolysis (isolated molecules, 298.15 K, ±2 kJ/mol)

Brc1ncc(Cc2ccccc2)cn1

bond,radicals formed,enthalpy of homolysis (kJ/mol)
C-Br,[Br] (bromine atom) + [c]1ncc(Cc2ccccc2)cn1,326
C-H,Brc1ncc([CH]c2ccccc2)cn1 + [H] (hydrogen atom),348
C-C,[CH2]c1cnc(Br)nc1 + [c]1ccccc1 (phenyl radical),381
C-C,Brc1nc[c]cn1 + [CH2]c1ccccc1 (benzyl radical),391
C-H,Brc1n[c]c(Cc2ccccc2)cn1 + [H] (hydrogen atom),449
C-H,Brc1ncc(Cc2[c]cccc2)cn1 + [H] (hydrogen atom),472
C-H,Brc1ncc(Cc2c[c]ccc2)cn1 + [H] (hydrogen atom),472
C-H,Brc1ncc(Cc2cc[c]cc2)cn1 + [H] (hydrogen atom),473

C#Cc1cnc(-c2ccccc2)nc1

bond,radicals formed,enthalpy of homolysis (kJ/mol)
C-H,C#Cc1[c]nc(-c2ccccc2)nc1 + [H] (hydrogen atom),447
C-H,C#Cc1cnc(-c2c[c]ccc2)nc1 + [H] (hydrogen atom),472
C-H,C#Cc1cnc(-c2cc[c]cc2)nc1 + [H] (hydrogen atom),472
C-H,C#Cc1cnc(-c2[c]cccc2)nc1 + [H] (hydrogen atom),477
C-C,C#Cc1cn[c]nc1 + [c]1ccccc1 (phenyl radical),496
C-H,[C]#Cc1cnc(-c2ccccc2)nc1 + [H] (hydrogen atom),549
C-C,[C]#C + [c]1cnc(-c2ccccc2)nc1,592

C#Cc1cnc(Br)nc1

bond,radicals formed,enthalpy of homolysis (kJ/mol)
C-Br,C#Cc1cn[c]nc1 + [Br] (bromine atom),326
C-H,C#Cc1[c]nc(Br)nc1 + [H] (hydrogen atom),454
C-H,[C]#Cc1cnc(Br)nc1 + [H] (hydrogen atom),554
C-C,[C]#C + Brc1nc[c]cn1,591

C#Cc1cnc(C#N)nc1

bond,radicals formed,enthalpy of homolysis (kJ/mol)
C-H,C#Cc1[c]nc(C#N)nc1 + [H] (hydrogen atom),456
C-C,C#Cc1cn[c]nc1 + [C]#N,523
C-H,[C]#Cc1cnc(C#N)nc1 + [H] (hydrogen atom),562
C-C,[C]#C + N#Cc1nc[c]cn1,590

C#Cc1cnc(C(=O)O)nc1

bond,radicals formed,enthalpy of homolysis (kJ/mol)
C-C,C#Cc1cn[c]nc1 + O=[C]O,413
C-H,C#Cc1[c]nc(C(=O)O)nc1 + [H] (hydrogen atom),453
C-O,C#Cc1cnc([C]=O)nc1 + [OH] (hydroxyl radical),457
O-H,C#Cc1cnc(C([O])=O)nc1 + [H] (hydrogen atom),461
C-H,[C]#Cc1cnc(C(=O)O)nc1 + [H] (hydrogen atom),562
C-C,[C]#C + O=C(O)c1nc[c]cn1,590

C#Cc1cnc(C)nc1

bond,radicals formed,enthalpy of homolysis (kJ/mol)
C-H,C#Cc1cnc([CH2])nc1 + [H] (hydrogen atom),383
C-C,C#Cc1cn[c]nc1 + [CH3] (methyl radical),433
C-H,C#Cc1[c]nc(C)nc1 + [H] (hydrogen atom),448
C-H,[C]#Cc1cnc(C)nc1 + [H] (hydrogen atom),551
C-C,[C]#C + Cc1nc[c]cn1,590